Computed conformers (gas phase, atoms numbered as in the SMILES, hydrogens last, ±0.4 kJ/mol):

C#CC[C@@H](NOc1ccccc1)C(=O)O

conformer,shape,energy above the lowest (kJ/mol)
1,C2-C3-C4-N5 57°; C3-C4-N5-O6 53°; C4-N5-O6-C7 143°; N5-O6-C7-C8 13°; C3-C4-C13-O14 28°,0.0
2,C2-C3-C4-N5 -62°; C3-C4-N5-O6 -173°; C4-N5-O6-C7 106°; N5-O6-C7-C8 6°; C3-C4-C13-O14 -102°,0.1
3,C2-C3-C4-N5 -66°; C3-C4-N5-O6 -83°; C4-N5-O6-C7 119°; N5-O6-C7-C8 -1°; C3-C4-C13-O14 -138°,0.2
4,C2-C3-C4-N5 67°; C3-C4-N5-O6 -175°; C4-N5-O6-C7 103°; N5-O6-C7-C8 2°; C3-C4-C13-O14 -89°,1.0
5,C2-C3-C4-N5 -59°; C3-C4-N5-O6 -178°; C4-N5-O6-C7 108°; N5-O6-C7-C8 3°; C3-C4-C13-O14 77°,3.5

CC/C(=N/CCC(C)=O)OC

conformer,shape,energy above the lowest (kJ/mol)
1,C1-C2-C3-N4 0°; C3-N4-C5-C6 177°; N4-C5-C6-C7 57°; C5-C6-C7-C8 39°; C2-C3-O10-C11 1°,0.0
2,C1-C2-C3-N4 96°; C3-N4-C5-C6 80°; N4-C5-C6-C7 48°; C5-C6-C7-C8 53°; C2-C3-O10-C11 -20°,0.8
3,C1-C2-C3-N4 1°; C3-N4-C5-C6 86°; N4-C5-C6-C7 174°; C5-C6-C7-C8 -179°; C2-C3-O10-C11 -12°,0.9
4,C1-C2-C3-N4 -98°; C3-N4-C5-C6 176°; N4-C5-C6-C7 -63°; C5-C6-C7-C8 108°; C2-C3-O10-C11 20°,1.2
5,C1-C2-C3-N4 99°; C3-N4-C5-C6 -82°; N4-C5-C6-C7 -51°; C5-C6-C7-C8 -48°; C2-C3-O10-C11 -22°,2.5

CC/C(=N\CCC(C)=O)OC

conformer,shape,energy above the lowest (kJ/mol)
1,C1-C2-C3-N4 94°; C3-N4-C5-C6 -175°; N4-C5-C6-C7 -180°; C5-C6-C7-C8 179°; C2-C3-O10-C11 177°,0.0
2,C1-C2-C3-N4 92°; C3-N4-C5-C6 97°; N4-C5-C6-C7 51°; C5-C6-C7-C8 47°; C2-C3-O10-C11 178°,0.4
3,C1-C2-C3-N4 82°; C3-N4-C5-C6 -118°; N4-C5-C6-C7 -175°; C5-C6-C7-C8 -173°; C2-C3-O10-C11 178°,0.6
4,C1-C2-C3-N4 90°; C3-N4-C5-C6 104°; N4-C5-C6-C7 176°; C5-C6-C7-C8 -177°; C2-C3-O10-C11 176°,0.6
5,C1-C2-C3-N4 -173°; C3-N4-C5-C6 -177°; N4-C5-C6-C7 -180°; C5-C6-C7-C8 -180°; C2-C3-O10-C11 180°,2.2

O=CCOCOCCc1ccccc1

conformer,shape,energy above the lowest (kJ/mol)
1,O1-C2-C3-O4 -4°; C2-C3-O4-C5 167°; C3-O4-C5-O6 -66°; O4-C5-O6-C7 -66°; C5-O6-C7-C8 154°,0.0
2,O1-C2-C3-O4 173°; C2-C3-O4-C5 96°; C3-O4-C5-O6 -71°; O4-C5-O6-C7 -75°; C5-O6-C7-C8 176°,0.7
3,O1-C2-C3-O4 179°; C2-C3-O4-C5 176°; C3-O4-C5-O6 64°; O4-C5-O6-C7 67°; C5-O6-C7-C8 169°,6.1
4,O1-C2-C3-O4 173°; C2-C3-O4-C5 -180°; C3-O4-C5-O6 -65°; O4-C5-O6-C7 -72°; C5-O6-C7-C8 -107°,6.6
5,O1-C2-C3-O4 -5°; C2-C3-O4-C5 76°; C3-O4-C5-O6 66°; O4-C5-O6-C7 66°; C5-O6-C7-C8 169°,6.8

C(=N\COc1ccccc1)/c1ccncc1

conformer,shape,energy above the lowest (kJ/mol)
1,C1-N2-C3-O4 3°; N2-C3-O4-C5 83°; C3-O4-C5-C6 168°; N2-C1-C11-C12 -1°,0.0
2,C1-N2-C3-O4 4°; N2-C3-O4-C5 80°; C3-O4-C5-C6 -8°; N2-C1-C11-C12 -2°,0.0
3,C1-N2-C3-O4 0°; N2-C3-O4-C5 -177°; C3-O4-C5-C6 -2°; N2-C1-C11-C12 180°,6.1
4,C1-N2-C3-O4 122°; N2-C3-O4-C5 76°; C3-O4-C5-C6 171°; N2-C1-C11-C12 -179°,11.4

O[C@@]12CCCC[C@@H]1CCCN2

conformer,shape,energy above the lowest (kJ/mol)
1,H12-O1-C2-C3 66°; O1 on C2 axial; N11 on C2 equatorial; C8 on C7 axial; O1 on C2 equatorial; C3 on C2 axial; C6 on C7 equatorial,0.0
2,H12-O1-C2-C3 -72°; O1 on C2 axial; N11 on C2 equatorial; C8 on C7 axial; O1 on C2 equatorial; C3 on C2 axial; C6 on C7 equatorial,14.5
3,H12-O1-C2-C3 73°,18.5
4,H12-O1-C2-C3 43°,21.9
5,H12-O1-C2-C3 76°,25.7